## Calculated conformers (gas phase, atoms numbered as in the SMILES, hydrogens last, from a machine-learned potential, ±0.4 kJ/mol)

### C=C[C@@H](CCl)N/C=C/C(F)F

{"conformer": "1", "shape": "C1-C2-C3-C4 100°; C2-C3-C4-Cl5 179°; C2-C3-N6-C7 76°; C3-N6-C7-C8 -14°; C7-C8-C9-F10 -122°", "energy_above_the_lowest_kj_per_mol": 0.00}
{"conformer": "2", "shape": "C1-C2-C3-C4 115°; C2-C3-C4-Cl5 -179°; C2-C3-N6-C7 62°; C3-N6-C7-C8 153°; C7-C8-C9-F10 125°", "energy_above_the_lowest_kj_per_mol": 3.03}
{"conformer": "3", "shape": "C1-C2-C3-C4 101°; C2-C3-C4-Cl5 180°; C2-C3-N6-C7 77°; C3-N6-C7-C8 -15°; C7-C8-C9-F10 -123°", "energy_above_the_lowest_kj_per_mol": 4.05}
{"conformer": "4", "shape": "C1-C2-C3-C4 4°; C2-C3-C4-Cl5 69°; C2-C3-N6-C7 162°; C3-N6-C7-C8 -16°; C7-C8-C9-F10 -124°", "energy_above_the_lowest_kj_per_mol": 4.82}
{"conformer": "5", "shape": "C1-C2-C3-C4 120°; C2-C3-C4-Cl5 -73°; C2-C3-N6-C7 155°; C3-N6-C7-C8 12°; C7-C8-C9-F10 123°", "energy_above_the_lowest_kj_per_mol": 5.02}

### C=C[C@@H](CCl)N/C=C\C(F)F

{"conformer": "1", "shape": "C1-C2-C3-C4 113°; C2-C3-C4-Cl5 -179°; C2-C3-N6-C7 61°; C3-N6-C7-C8 155°; C7-C8-C9-F10 -16°", "energy_above_the_lowest_kj_per_mol": 0.00}
{"conformer": "2", "shape": "C1-C2-C3-C4 118°; C2-C3-C4-Cl5 64°; C2-C3-N6-C7 67°; C3-N6-C7-C8 -159°; C7-C8-C9-F10 24°", "energy_above_the_lowest_kj_per_mol": 0.90}
{"conformer": "3", "shape": "C1-C2-C3-C4 118°; C2-C3-C4-Cl5 64°; C2-C3-N6-C7 66°; C3-N6-C7-C8 -156°; C7-C8-C9-F10 21°", "energy_above_the_lowest_kj_per_mol": 1.85}
{"conformer": "4", "shape": "C1-C2-C3-C4 1°; C2-C3-C4-Cl5 -176°; C2-C3-N6-C7 -61°; C3-N6-C7-C8 -152°; C7-C8-C9-F10 6°", "energy_above_the_lowest_kj_per_mol": 4.08}
{"conformer": "5", "shape": "C1-C2-C3-C4 4°; C2-C3-C4-Cl5 69°; C2-C3-N6-C7 160°; C3-N6-C7-C8 153°; C7-C8-C9-F10 111°", "energy_above_the_lowest_kj_per_mol": 5.49}

### C=C[C@@H](CCl)N/C=C\C=O

{"conformer": "1", "shape": "C1-C2-C3-C4 -127°; C2-C3-C4-Cl5 66°; C2-C3-N6-C7 91°; C3-N6-C7-C8 -167°; C7-C8-C9-O10 -2°; hydrogen bond N6-H···O10 1.91 Å", "energy_above_the_lowest_kj_per_mol": 0.00}
{"conformer": "2", "shape": "C1-C2-C3-C4 -3°; C2-C3-C4-Cl5 -174°; C2-C3-N6-C7 139°; C3-N6-C7-C8 175°; C7-C8-C9-O10 1°; hydrogen bond N6-H···O10 1.88 Å", "energy_above_the_lowest_kj_per_mol": 1.53}
{"conformer": "3", "shape": "C1-C2-C3-C4 113°; C2-C3-C4-Cl5 -65°; C2-C3-N6-C7 143°; C3-N6-C7-C8 175°; C7-C8-C9-O10 1°; hydrogen bond N6-H···O10 1.87 Å", "energy_above_the_lowest_kj_per_mol": 2.80}
{"conformer": "4", "shape": "C1-C2-C3-C4 120°; C2-C3-C4-Cl5 -62°; C2-C3-N6-C7 92°; C3-N6-C7-C8 -171°; C7-C8-C9-O10 -1°; hydrogen bond N6-H···O10 1.86 Å", "energy_above_the_lowest_kj_per_mol": 3.35}
{"conformer": "5", "shape": "C1-C2-C3-C4 -3°; C2-C3-C4-Cl5 -71°; C2-C3-N6-C7 144°; C3-N6-C7-C8 173°; C7-C8-C9-O10 1°; hydrogen bond N6-H···O10 1.90 Å", "energy_above_the_lowest_kj_per_mol": 3.37}